Geometry and vibrations, calculated (gas phase, Å, at the energy minimum):

**COc1[nH]nc(C#C[C@]2(B(O)O)CCCNC2)c1NC(C)=O, C13H19BN4O4**

Harmonic vibrations (cm^-1): 22, 33, 45, 69, 78, 89, 105, 111, 120, 121, 129, 136, 198, 199, 214, 233, 252, 284, 297, 331, 345, 351, 386, 401, 412, 445, 451, 496, 504, 513, 525, 533, 550, 571, 583, 619, 668, 681, 683, 719, 725, 746, 786, 812, 822, 848, 882, 892, 906, 914, 954, 982, 1015, 1024, 1038, 1040, 1063, 1073, 1088, 1119, 1140, 1152, 1156, 1176, 1183, 1192, 1217, 1225, 1237, 1294, 1298, 1321, 1322, 1341, 1348, 1353, 1378, 1389, 1412, 1420, 1423, 1437, 1466, 1474, 1478, 1480, 1488, 1493, 1497, 1503, 1504, 1505, 1516, 1519, 1554, 1666, 1744, 2277, 2959, 2963, 3017, 3044, 3053, 3058, 3081, 3090, 3091, 3096, 3134, 3134, 3170, 3176, 3532, 3549, 3556, 3685, 3734
Zero-point energy: 878.8 kJ/mol
Entropy at 298.15 K (vibrations below 60 cm^-1 counted as 60): 636.7 J/(mol K)
Rotational constants (GHz): 0.599, 0.150, 0.136

41
COc1[nH]nc(C#C[C@]2(B(O)O)CCCNC2)c1NC(C)=O C13H19BN4O4
C -1.285 3.154 -4.572
O -0.565 2.009 -5.030
C -0.174 1.155 -4.081
N 0.429 0.014 -4.473
N 0.791 -0.793 -3.446
C 0.401 -0.124 -2.369
C 0.544 -0.575 -1.029
C 0.522 -0.764 0.168
C 0.561 -1.060 1.596
B -0.939 -1.157 2.211
O -1.912 -0.259 1.931
O -1.250 -2.147 3.082
C 1.336 0.053 2.343
C 1.556 -0.337 3.802
C 2.244 -1.690 3.903
N 1.461 -2.701 3.189
C 1.349 -2.375 1.767
C -0.216 1.116 -2.701
N -0.721 2.034 -1.757
C -1.672 1.623 -0.847
C -2.659 0.590 -1.313
O -1.702 2.104 0.274
H -0.660 3.769 -3.929
H -1.558 3.702 -5.466
H -2.178 2.852 -4.028
H 0.617 -0.263 -5.418
H -1.691 0.505 1.385
H -0.436 -2.618 3.334
H 0.796 0.998 2.270
H 2.304 0.191 1.851
H 0.599 -0.381 4.327
H 2.166 0.416 4.301
H 3.256 -1.608 3.482
H 2.335 -1.997 4.944
H 1.900 -3.607 3.290
H 2.335 -2.251 1.297
H 0.833 -3.188 1.259
H -0.037 2.634 -1.314
H -3.558 0.685 -0.712
H -2.886 0.694 -2.371
H -2.238 -0.402 -1.150

**COC(=O)CNc1cccc(Br)c1, C9H10BrNO2**

Harmonic vibrations (cm^-1): 37, 49, 58, 117, 149, 156, 166, 187, 236, 268, 288, 317, 373, 441, 469, 558, 572, 594, 614, 676, 693, 730, 782, 853, 881, 894, 948, 982, 1005, 1031, 1038, 1090, 1116, 1181, 1184, 1186, 1220, 1245, 1261, 1291, 1313, 1354, 1396, 1459, 1483, 1498, 1500, 1508, 1513, 1546, 1620, 1653, 1801, 2986, 3064, 3070, 3154, 3179, 3188, 3198, 3215, 3224, 3593
Zero-point energy: 469.3 kJ/mol
Entropy at 298.15 K (vibrations below 60 cm^-1 counted as 60): 483.5 J/(mol K)
Rotational constants (GHz): 1.166, 0.216, 0.183

23
COC(=O)CNc1cccc(Br)c1 C9H10BrNO2
C -3.764 -1.581 2.362
O -2.674 -1.663 1.433
C -2.030 -0.512 1.231
O -2.319 0.531 1.759
C -0.879 -0.697 0.275
N -0.371 0.591 -0.100
C 0.882 0.717 -0.669
C 1.499 1.975 -0.717
C 2.737 2.126 -1.314
C 3.402 1.040 -1.884
C 2.780 -0.194 -1.830
Br 3.644 -1.697 -2.588
C 1.538 -0.380 -1.236
H -4.514 -0.886 1.997
H -4.166 -2.585 2.424
H -3.406 -1.247 3.332
H -0.131 -1.319 0.782
H -1.233 -1.265 -0.587
H -0.653 1.327 0.529
H 0.995 2.828 -0.283
H 3.199 3.103 -1.340
H 4.368 1.152 -2.350
H 1.094 -1.364 -1.228

**CC(C)(C)C/C=C/c1cccc(O)c1, C13H18O**

Harmonic vibrations (cm^-1): 5, 41, 48, 78, 133, 219, 226, 240, 246, 274, 288, 299, 325, 345, 351, 379, 410, 429, 448, 462, 521, 536, 606, 626, 694, 745, 770, 794, 841, 865, 900, 910, 932, 951, 953, 960, 985, 989, 996, 1014, 1034, 1057, 1095, 1110, 1174, 1185, 1194, 1204, 1237, 1279, 1284, 1314, 1327, 1344, 1348, 1356, 1378, 1401, 1402, 1428, 1479, 1486, 1491, 1492, 1493, 1511, 1514, 1524, 1539, 1645, 1656, 1704, 3009, 3021, 3023, 3028, 3060, 3096, 3098, 3100, 3103, 3106, 3112, 3135, 3150, 3167, 3181, 3197, 3214, 3842
Zero-point energy: 730.7 kJ/mol
Entropy at 298.15 K (vibrations below 60 cm^-1 counted as 60): 500.3 J/(mol K)
Rotational constants (GHz): 1.581, 0.270, 0.247

32
CC(C)(C)C/C=C/c1cccc(O)c1 C13H18O
C 1.223 1.516 -1.984
C 0.609 2.443 -0.940
C 1.595 2.650 0.207
C 0.297 3.792 -1.581
C -0.714 1.846 -0.415
C -0.570 0.538 0.296
C -1.023 -0.625 -0.185
C -0.898 -1.948 0.440
C -1.459 -3.051 -0.204
C -1.357 -4.323 0.352
C -0.699 -4.518 1.555
C -0.137 -3.419 2.202
O 0.505 -3.656 3.383
C -0.232 -2.149 1.655
H 2.147 1.944 -2.376
H 0.538 1.368 -2.821
H 1.451 0.539 -1.560
H 2.499 3.142 -0.155
H 1.892 1.701 0.655
H 1.160 3.277 0.989
H -0.132 4.481 -0.852
H 1.204 4.246 -1.982
H -0.415 3.679 -2.400
H -1.398 1.724 -1.259
H -1.166 2.577 0.262
H -0.058 0.558 1.252
H -1.539 -0.617 -1.141
H -1.976 -2.910 -1.144
H -1.796 -5.169 -0.157
H -0.608 -5.496 2.003
H 0.841 -2.826 3.727
H 0.217 -1.313 2.178

**CC(C)(C)C/C=C\c1cccc(O)c1, C13H18O**

Harmonic vibrations (cm^-1): 15, 35, 63, 102, 149, 198, 227, 234, 245, 267, 278, 330, 333, 342, 396, 401, 412, 445, 448, 471, 524, 538, 588, 670, 701, 730, 748, 784, 813, 882, 903, 915, 937, 950, 952, 960, 973, 987, 996, 1016, 1023, 1059, 1084, 1098, 1174, 1181, 1194, 1204, 1235, 1268, 1288, 1290, 1325, 1342, 1350, 1357, 1402, 1404, 1429, 1445, 1478, 1486, 1486, 1490, 1493, 1511, 1515, 1523, 1538, 1643, 1655, 1692, 2998, 3021, 3025, 3030, 3072, 3097, 3099, 3100, 3104, 3107, 3111, 3142, 3164, 3171, 3182, 3197, 3213, 3842
Zero-point energy: 731.5 kJ/mol
Entropy at 298.15 K (vibrations below 60 cm^-1 counted as 60): 495.1 J/(mol K)
Rotational constants (GHz): 1.243, 0.336, 0.301

32
CC(C)(C)C/C=C\c1cccc(O)c1 C13H18O
C 0.114 1.046 2.469
C 1.222 0.103 2.006
C 1.485 -0.954 3.077
C 2.503 0.902 1.780
C 0.830 -0.549 0.667
C -0.454 -1.320 0.710
C -1.458 -1.283 -0.177
C -1.517 -0.525 -1.438
C -2.722 0.069 -1.822
C -2.804 0.788 -3.009
C -1.700 0.914 -3.841
C -0.506 0.304 -3.474
O 0.552 0.432 -4.328
C -0.412 -0.411 -2.286
H -0.814 0.505 2.654
H 0.403 1.551 3.392
H -0.087 1.807 1.714
H 2.252 -1.658 2.749
H 0.586 -1.519 3.322
H 1.834 -0.480 3.995
H 2.828 1.380 2.705
H 3.310 0.254 1.433
H 2.348 1.682 1.032
H 0.763 0.236 -0.089
H 1.649 -1.212 0.365
H -0.600 -1.955 1.576
H -2.350 -1.854 0.055
H -3.589 -0.027 -1.183
H -3.738 1.251 -3.293
H -1.749 1.463 -4.770
H 1.305 -0.036 -3.962
H 0.516 -0.907 -2.032

**C[Si](C)(C)n1cnnc1N(Cc1nnon1)S(=O)(=O)c1nnsn1, C8H12N10O3S2Si**

Harmonic vibrations (cm^-1): 11, 19, 30, 35, 45, 57, 72, 87, 94, 102, 126, 159, 171, 172, 172, 189, 197, 201, 204, 225, 247, 249, 292, 307, 319, 326, 354, 367, 412, 441, 529, 545, 567, 600, 636, 647, 661, 673, 683, 691, 703, 709, 714, 720, 730, 756, 778, 784, 792, 809, 861, 868, 872, 880, 884, 903, 952, 975, 990, 1040, 1052, 1074, 1080, 1122, 1162, 1193, 1213, 1217, 1272, 1285, 1292, 1298, 1299, 1305, 1341, 1379, 1427, 1434, 1446, 1454, 1458, 1462, 1464, 1468, 1471, 1481, 1491, 1522, 1527, 1602, 3030, 3031, 3036, 3083, 3112, 3114, 3119, 3121, 3128, 3145, 3155, 3263
Zero-point energy: 635.6 kJ/mol
Entropy at 298.15 K (vibrations below 60 cm^-1 counted as 60): 692.7 J/(mol K)
Rotational constants (GHz): 0.279, 0.176, 0.145

36
C[Si](C)(C)n1cnnc1N(Cc1nnon1)S(=O)(=O)c1nnsn1 C8H12N10O3S2Si
C 3.131 -0.752 1.218
Si 2.068 -0.743 -0.299
C 2.126 0.867 -1.202
C 2.453 -2.161 -1.435
N 0.391 -1.099 0.284
C 0.007 -2.293 0.835
N -1.234 -2.283 1.249
N -1.721 -1.024 0.983
C -0.746 -0.360 0.423
N -0.873 0.977 -0.013
C -2.046 1.253 -0.864
C -2.016 0.352 -2.046
N -0.914 0.165 -2.859
N -1.245 -0.648 -3.757
O -2.572 -1.002 -3.548
N -3.026 -0.356 -2.449
S -0.521 2.093 1.152
O -0.758 3.374 0.590
O 0.722 1.718 1.723
C -1.769 1.779 2.377
N -3.073 2.025 2.061
N -3.850 1.650 3.027
S -2.928 1.021 4.246
N -1.493 1.231 3.538
H 4.176 -0.579 0.953
H 2.814 0.036 1.900
H 3.074 -1.706 1.743
H 3.109 0.942 -1.674
H 2.010 1.714 -0.530
H 1.371 0.922 -1.984
H 1.761 -2.179 -2.278
H 2.403 -3.126 -0.931
H 3.463 -2.052 -1.834
H 0.664 -3.142 0.910
H -1.977 2.292 -1.178
H -2.982 1.096 -0.330